Computed geometry (gas phase, Å, at the energy minimum)

27
C10H9BrN2O3S2
C 0.9644 -0.0118 0.5339
C 1.3112 -3.0570 -1.6992
H 1.5346 -3.3951 -0.6914
C -1.2832 0.7788 1.2344
C -2.3350 2.6492 1.9855
O 0.2917 -0.1221 2.8062
S 0.2556 -1.6482 -1.6000
O 0.0001 -1.1677 -2.9218
C -3.0262 1.7967 0.0158
H -3.6968 1.8601 -0.8307
H -2.4252 3.4021 2.7564
C 3.0159 0.9944 -0.4137
H -0.1413 0.6701 3.1651
N -3.1547 2.7493 0.9472
H 3.9252 1.5483 -0.5713
H -2.0154 0.0071 -0.6457
O -0.8506 -1.9999 -0.7531
C 1.2298 -0.4606 -0.7417
H -0.5877 -1.2462 1.3287
H 2.2116 -2.7928 -2.2461
C 2.4180 0.1338 -1.2799
Br 3.1415 -0.2087 -2.9768
S 2.1621 1.0936 1.0621
N -1.4060 1.7100 2.1778
H 0.7416 -3.8090 -2.2417
C -0.1850 -0.2493 1.4923
C -2.0962 0.7749 0.1077

Structure: CS(=O)(=O)c1c(Br)csc1[C@@H](O)c1ccncn1